Reaction enthalpies from bond strengths (computed, isolated molecules, 298.15 K, bond dissociation enthalpies in kJ/mol, ±2 kJ/mol)

NCc1cnccc1C(F)(F)F + ClCl -> FC(F)(F)c1ccncc1CCl + NCl: ΔH 0 kJ/mol
  broken: C-N in NCc1cnccc1C(F)(F)F 306, Cl-Cl in ClCl 242
  formed: C-Cl in FC(F)(F)c1ccncc1CCl 292, N-Cl in NCl 256

NCc1cnccc1C(N)=O + O -> NO + NCc1cnccc1C=O: ΔH 279 kJ/mol
  broken: N-C in NCc1cnccc1C(N)=O 427, O-H in O 496
  formed: N-O in NO 266, C-H in NCc1cnccc1C=O 378